**Geometry (computed, gas phase, Å, at the energy minimum)**

19
C5H10BrNO2
H 1.9006 0.3531 -0.6763
H 0.1678 1.3393 1.5707
H 0.6787 -1.5796 0.6423
C 1.0394 1.3134 -2.4099
C 0.3876 -0.8665 1.3982
C 1.1634 1.1238 -0.9198
O -1.9779 -2.4996 0.6941
H -2.8980 -2.6985 0.8787
H -1.4777 -0.3164 2.4561
H 1.9967 1.6187 -2.8288
O -0.1104 0.7300 -0.4171
C -0.0735 0.4853 0.9466
H 0.7332 0.3842 -2.8863
H -1.6308 -0.9142 -0.3968
H 1.4715 2.0512 -0.4277
N -1.9950 -1.0682 0.5369
Br 1.3978 -1.0313 3.0040
C -1.0736 -0.5038 1.4714
H 0.3003 2.0789 -2.6362
SMILES: CCO[C@@H]1[C@@H](Br)[C@@H]1NO

19
C5H10BrNO2
O -1.2828 -3.6251 0.6487
H 2.6998 2.4681 -0.1597
H 0.3694 -3.2605 -0.2954
C -0.2955 -1.5375 0.4793
H -1.4965 0.1839 1.1739
H -0.0407 -0.5279 -1.4611
C -0.0245 -0.3520 -0.3900
C -1.3366 -0.4609 0.3249
H 0.7298 1.8236 -1.5570
Br -2.9450 -0.8002 -0.6361
C 0.6647 1.8638 -0.4649
H -2.1419 -3.6249 0.2177
H 1.5500 3.8060 -0.2829
O 0.9025 0.5654 0.0689
N -0.5129 -2.7699 -0.2122
H -0.3485 2.1832 -0.2018
H 1.6223 2.8321 1.1913
H 0.1877 -1.5673 1.4498
C 1.6985 2.8002 0.1065
SMILES: CCO[C@@H]1[C@@H](Br)[C@H]1NO

19
C5H10BrNO2
H -0.3194 -1.1100 -1.5266
H -2.5523 0.7352 -1.1336
H 2.7681 -0.8644 0.5696
H -2.4455 0.0717 1.2811
N -1.1631 -0.6606 -1.8675
C -1.6844 0.1676 -0.8296
H 3.4479 0.3834 1.6225
H -2.2935 -1.6757 -2.9945
H 1.4322 1.8022 1.2519
Br -0.9256 -1.9182 1.1254
H 0.9633 0.2147 1.8882
H -0.8769 1.8556 0.3853
C -0.6997 0.8280 0.0824
H 3.2331 0.7029 -0.1040
O 0.6261 0.5017 -0.1273
C -1.6358 -0.2256 0.6342
C 1.4170 0.7287 1.0376
C 2.8032 0.2057 0.7631
O -2.0949 -1.7428 -2.0583
SMILES: CCO[C@@H]1[C@H](Br)[C@@H]1NO